Computed positions (pm), relaxed molecules. Atoms in the order of the SMILES, hydrogens last

CN(C)CC(=O)OCc1ccc(Cl)cc1:

atom x y z
C1 -90.6 -271.4 -277.7
N2 -174.5 -184.3 -197.1
C3 -184.8 -50.6 -253.0
C4 -142.3 -185.6 -57.1
C5 -6.7 -129.3 -17.1
O6 78.4 -88.8 -91.9
O7 6.1 -131.0 117.0
C8 128.1 -73.2 168.1
C9 119.7 76.4 172.8
C10 187.4 155.0 79.9
C11 178.3 293.6 83.9
C12 99.7 353.1 181.5
Cl13 87.1 525.7 187.0
C14 30.6 277.0 274.9
C15 41.5 138.6 270.1
H16 12.8 -236.1 -286.1
H17 -90.0 -371.3 -234.2
H18 -133.2 -278.3 -377.7
H19 -88.3 0.6 -260.3
H20 -251.5 9.2 -191.1
H21 -228.2 -57.4 -352.7
H22 -217.5 -129.0 -1.7
H23 -146.6 -288.1 -19.3
H24 137.6 -115.1 267.8
H25 211.5 -105.6 106.2
H26 246.2 107.1 2.8
H27 230.7 354.9 12.2
H28 -29.9 325.7 350.0
H29 -11.6 78.5 342.7

Bonds of each atom but hydrogen, with their lengths:
C1: N2 145.3, H16 109.6, H17 109.0, H18 108.9
N2: C1 145.3, C3 145.3, C4 143.7
C3: N2 145.3, H19 109.5, H20 108.9, H21 108.9
C4: N2 143.7, C5 152.2, H22 109.2, H23 109.3
C5: C4 152.2, O6 120.3, O7 134.7
O6: C5 120.3
O7: C5 134.7, C8 144.3
C8: O7 144.3, C9 149.9, H24 108.6, H25 108.8
C9: C8 149.9, C10 139.3, C15 139.5
C10: C9 139.3, C11 139.0, H26 108.1
C11: C10 139.0, C12 138.7, H27 107.9
C12: C11 138.7, Cl13 173.1, C14 138.9
Cl13: C12 173.1
C14: C12 138.9, C15 138.9, H28 108.0
C15: C9 139.5, C14 138.9, H29 108.2

CO/C(CCF)=N/CCC(C)=O:

atom x y z
C1 -2.8 258.6 -167.0
O2 82.7 148.5 -196.3
C3 109.7 65.9 -92.8
C4 193.9 -49.3 -140.3
C5 106.5 -158.7 -198.7
F6 188.5 -258.9 -248.9
N7 63.4 90.6 22.5
C8 89.3 -0.6 132.4
C9 -37.0 -13.8 215.4
C10 -147.6 -86.7 142.1
C11 -287.9 -61.6 190.2
O12 -124.0 -162.1 50.1
H13 -14.9 311.5 -260.8
H14 -98.8 223.5 -129.8
H15 42.3 323.1 -91.8
H16 253.5 -89.8 -58.9
H17 261.2 -12.7 -217.5
H18 46.6 -120.1 -281.2
H19 41.3 -202.2 -123.5
H20 168.3 41.6 194.8
H21 120.9 -100.0 100.1
H22 -17.0 -70.5 306.8
H23 -72.6 84.7 246.1
H24 -356.7 -131.6 143.9
H25 -316.1 40.4 163.9
H26 -293.0 -69.3 298.9

Bonds of each atom but hydrogen, with their lengths:
C1: O2 142.4, H13 108.4, H14 108.8, H15 108.9
O2: C1 142.4, C3 135.1
C3: O2 135.1, C4 150.4, N7 126.7
C4: C3 150.4, C5 151.7, H16 108.7, H17 108.8
C5: C4 151.7, F6 138.9, H18 109.0, H19 108.6
F6: C5 138.9
N7: C3 126.7, C8 145.1
C8: N7 145.1, C9 151.7, H20 109.2, H21 109.2
C9: C8 151.7, C10 151.4, H22 109.4, H23 109.1
C10: C9 151.4, C11 150.4, O12 121.3
C11: C10 150.4, H24 108.5, H25 109.0, H26 109.1
O12: C10 121.3

C3=N7 E: O2 and C8 on opposite sides